A distorted molecule: calculated positions (Å) and forces (eV/Å, ±0.009); atoms in the order of the SMILES, hydrogens last

**C/N=C(\CN)CCC(C)=O**

Energy above the relaxed shape: 1.111 eV

{"atoms": ["C", "N", "C", "C", "N", "C", "C", "C", "C", "O", "H", "H", "H", "H", "H", "H", "H", "H", "H", "H", "H", "H", "H", "H"],
 "positions": [[-1.973, -1.639, 0.605], [-0.726, -1.249, -0.039], [0.226, -0.817, 0.685], [0.175, -0.623, 2.184], [-0.507, 0.647, 2.457], [1.511, -0.389, 0.016], [1.288, 0.088, -1.404], [0.416, 1.325, -1.441], [-0.204, 1.665, -2.767], [0.227, 2.003, -0.452], [-2.218, -1.022, 1.469], [-2.776, -1.558, -0.123], [-1.915, -2.685, 0.912], [1.2, -0.659, 2.569], [-0.38, -1.434, 2.656], [-0.183, 1.36, 1.812], [-0.242, 1.061, 3.675], [2.213, -1.227, 0.031], [1.963, 0.409, 0.606], [2.237, 0.347, -1.883], [0.822, -0.687, -2.01], [-0.989, 0.934, -2.969], [-0.634, 2.662, -2.74], [0.528, 1.584, -3.57]],
 "forces": [[-0.028, -0.024, -0.013], [0.011, -0.023, 0.005], [-0.041, 0.093, -0.001], [0.226, 0.025, 0.282], [0.421, 1.249, 4.518], [0.037, -0.01, -0.011], [0.013, 0.011, 0.014], [-0.006, 0.025, 0.027], [-0.008, -0.009, 0.0], [-0.001, -0.024, -0.026], [-0.004, 0.009, 0.016], [0.001, 0.007, 0.002], [0.002, 0.011, -0.003], [-0.025, -0.033, -0.048], [-0.016, 0.021, 0.012], [0.255, 0.236, 0.236], [-0.814, -1.577, -5.0], [-0.011, 0.009, 0.0], [-0.008, 0.004, 0.004], [0.001, -0.001, -0.006], [-0.012, -0.009, -0.006], [0.004, 0.003, -0.001], [0.003, 0.002, -0.001], [0.003, 0.004, 0.0]]}